Computed geometry (isolated molecules, Å, at the energy minimum)

8
C2H3NOS
H -1.037 -0.365 -1.347
H -1.380 -1.014 0.253
N 0.619 -0.794 -0.173
H -0.860 1.134 1.541
C -0.738 -0.337 -0.300
S -1.040 1.365 0.236
O 2.758 0.224 -0.076
C 1.677 -0.212 -0.135
SMILES: O=C=NCS

17
C8H6FNO
C -0.747 1.124 0.123
C -0.762 1.560 -1.197
H -1.006 -0.043 2.484
C -0.385 -0.183 0.440
F -0.414 1.077 -3.465
C -0.403 0.666 -2.188
O 3.221 -0.294 1.652
C -0.032 -1.057 -0.587
H -1.044 2.568 -1.460
C 2.104 -0.400 1.983
H -1.022 1.810 0.914
H -0.628 -1.676 1.959
C -0.326 -0.633 1.873
C -0.038 -0.639 -1.912
N 1.000 -0.503 2.455
H 0.232 -1.303 -2.720
H 0.251 -2.075 -0.352
SMILES: O=C=NCc1ccc(F)cc1